# Computed geometry (gas phase, Å, at the energy minimum)

## CN(C)c1cc(C(N)=O)no1, C6H9N3O2

20
CN(C)c1cc(C(N)=O)no1
C 1.2313 -1.1958 2.0579
N 0.5340 0.0430 1.7759
C -0.3669 0.5039 2.8203
C 0.1341 0.1952 0.4830
C 0.4450 -0.4684 -0.6721
C -0.2578 0.2641 -1.6518
C -0.2790 -0.0124 -3.1177
N -1.0644 0.8211 -3.8333
O 0.3695 -0.9255 -3.5911
N -0.9425 1.2645 -1.1554
O -0.6965 1.2235 0.2215
H 2.0377 -1.3329 1.3416
H 1.6632 -1.1317 3.0532
H 0.5662 -2.0649 2.0133
H -0.7346 1.4952 2.5793
H 0.1887 0.5525 3.7534
H -1.2203 -0.1698 2.9501
H 1.0583 -1.3345 -0.8239
H -1.1079 0.7074 -4.8281
H -1.5581 1.5655 -3.3760

Rotational constants (GHz): 2.976, 0.613, 0.514

## CN(C)c1cc(CN)no1, C6H11N3O

21
CN(C)c1cc(CN)no1
C -2.2318 1.6989 -1.2126
N -0.8176 1.3626 -1.1986
C -0.2793 0.9154 -2.4666
C -0.3483 0.6845 -0.1095
C 0.6983 -0.1756 0.0661
C 0.6662 -0.4411 1.4584
C 1.5898 -1.3074 2.2479
N 1.7567 -2.5982 1.5799
N -0.3149 0.1727 2.0677
O -0.9735 0.9066 1.0574
H -2.4027 2.4286 -2.0004
H -2.8599 0.8210 -1.3994
H -2.5153 2.1363 -0.2614
H -0.6205 -0.0920 -2.7307
H -0.5941 1.6094 -3.2418
H 0.8073 0.9172 -2.4242
H 1.3745 -0.5794 -0.6618
H 2.5680 -0.8271 2.2897
H 1.2037 -1.3660 3.2688
H 2.4160 -3.1679 2.0922
H 0.8773 -3.0986 1.5787

Rotational constants (GHz): 3.081, 0.768, 0.647

## CN(C)c1cc(Cc2ccccc2)no1, C12H14N2O

29
CN(C)c1cc(Cc2ccccc2)no1
C -4.0587 -1.2842 1.2809
N -2.7257 -0.7406 1.4877
C -2.1234 -1.0612 2.7653
C -1.8664 -0.7824 0.4266
C -0.5044 -0.8444 0.3401
C -0.2641 -0.7786 -1.0567
C 1.0524 -0.7829 -1.7639
C 1.8988 0.4086 -1.3857
C 3.1508 0.2444 -0.8008
C 3.9211 1.3500 -0.4485
C 3.4420 2.6329 -0.6789
C 2.1896 2.8058 -1.2632
C 1.4238 1.7015 -1.6120
N -1.3680 -0.6956 -1.7532
O -2.4097 -0.7026 -0.7971
H -4.6915 -0.9672 2.1061
H -4.4718 -0.9017 0.3540
H -4.0510 -2.3789 1.2398
H -1.2517 -0.4315 2.9277
H -1.8177 -2.1117 2.8279
H -2.8459 -0.8568 3.5514
H 0.2164 -0.9154 1.1325
H 0.8550 -0.7869 -2.8361
H 1.5882 -1.7015 -1.5222
H 3.5272 -0.7544 -0.6206
H 4.8917 1.2061 0.0052
H 4.0364 3.4924 -0.4036
H 1.8104 3.8016 -1.4449
H 0.4462 1.8355 -2.0578

Rotational constants (GHz): 1.352, 0.290, 0.273

## COC(=O)c1cc(C(=O)O)no1, C6H5NO5

17
COC(=O)c1cc(C(=O)O)no1
C 3.4736 0.2081 1.3185
O 2.0763 0.4411 1.0788
C 1.5405 -0.3583 0.1628
O 2.1194 -1.2174 -0.4488
C 0.1023 -0.0814 -0.0437
C -0.7865 -0.6702 -0.8810
C -1.9833 0.0325 -0.6093
C -3.3284 -0.1548 -1.2202
O -3.5386 -0.9839 -2.0575
O -4.2772 0.6709 -0.7628
N -1.8120 0.9543 0.3081
O -0.4934 0.8933 0.6763
H 3.6252 -0.8076 1.6726
H 3.7578 0.9291 2.0744
H 4.0383 0.3599 0.4033
H -0.6214 -1.4719 -1.5755
H -3.8925 1.2563 -0.0959

Rotational constants (GHz): 3.207, 0.441, 0.389

## COC(=O)c1cc(C(C)(C)C)no1, C9H13NO3

26
COC(=O)c1cc(C(C)(C)C)no1
C -3.1083 1.2218 -3.9765
O -2.4885 1.2267 -2.6835
C -1.5510 0.2950 -2.5246
O -1.2169 -0.5045 -3.3624
C -0.9396 0.3391 -1.1823
C 0.0589 -0.4149 -0.6654
C 0.2084 0.0886 0.6589
C 1.1868 -0.3636 1.7088
C 1.0110 -1.8679 1.9310
C 0.9534 0.3800 3.0203
C 2.6052 -0.0836 1.2038
N -0.6426 1.0605 0.8879
O -1.3786 1.2295 -0.2786
H -3.6143 0.2753 -4.1456
H -2.3614 1.3727 -4.7508
H -3.8172 2.0404 -3.9578
H 0.5935 -1.2025 -1.1633
H 0.0059 -2.0927 2.2870
H 1.7258 -2.2134 2.6780
H 1.1833 -2.4302 1.0131
H 1.0595 1.4548 2.8870
H -0.0458 0.1882 3.4077
H 1.6834 0.0451 3.7574
H 3.3323 -0.4509 1.9285
H 2.7627 0.9863 1.0699
H 2.7942 -0.5798 0.2515

Rotational constants (GHz): 2.227, 0.378, 0.348

## COC(=O)c1cc(C2CC2)no1, C8H9NO3

21
COC(=O)c1cc(C2CC2)no1
C -2.6166 3.7383 -0.3639
O -1.8601 2.6018 -0.8022
C -1.3042 1.9039 0.1852
O -1.3973 2.1635 1.3583
C -0.5388 0.7436 -0.3111
C 0.1599 -0.1850 0.3844
C 0.6679 -1.0438 -0.6302
C 1.5044 -2.2411 -0.4902
C 1.3173 -3.1300 0.7130
C 2.5461 -2.2837 0.5990
N 0.2919 -0.6421 -1.8227
O -0.4784 0.4986 -1.6284
H -1.9751 4.4296 0.1753
H -3.0008 4.1930 -1.2685
H -3.4279 3.4201 0.2850
H 0.2817 -0.2349 1.4508
H 1.7467 -2.7178 -1.4274
H 0.5654 -2.8362 1.4299
H 1.4117 -4.1931 0.5589
H 2.6249 -1.4173 1.2384
H 3.4814 -2.7675 0.3664

Rotational constants (GHz): 2.910, 0.452, 0.405